## Calculated tautomers (gas phase, 298.15 K, machine-learned potential, ±0.4 kcal/mol)

{"tautomer_a": "N#Cc1ccc(C(=O)C(O)=CCO)cc1", "tautomer_b": "N#Cc1ccc(C(=O)C(=O)CCO)cc1", "delta_h_a_to_b_kcal_per_mol": -4.2, "delta_g_a_to_b_kcal_per_mol": -4.4}
{"tautomer_a": "N=C(O)C(=O)B(O)O", "tautomer_b": "NC(=O)C(=O)B(O)O", "delta_h_a_to_b_kcal_per_mol": -9.8, "delta_g_a_to_b_kcal_per_mol": -10.3}
{"tautomer_a": "N=C(O)C(=O)C(=O)Br", "tautomer_b": "NC(=O)C(=O)C(=O)Br", "delta_h_a_to_b_kcal_per_mol": -11.4, "delta_g_a_to_b_kcal_per_mol": -12.0}